Proton affinities of CC(C)(C)C(O)C=CC=O (computed, gas phase, 298.15 K, machine-learned potential, ±0.5 kcal/mol)

ion formed,atom,proton affinity (kcal/mol)
CC(C)(C)C(O)C=CC=[OH+],O,208.7